Calculated conformers (isolated molecules, atoms numbered as in the SMILES, hydrogens last, from a machine-learned potential, ±0.4 kJ/mol)

**CCc1c[nH]c(OC(C)=O)n1**

conformer	shape	relative energy (kJ/mol)
1	C1-C2-C3-C4 -119°; N5-C6-O7-C8 0°; C6-O7-C8-C9 180°; hydrogen bond N5-H···O10 2.04 Å	0.0
2	C1-C2-C3-C4 116°; N5-C6-O7-C8 -3°; C6-O7-C8-C9 178°; hydrogen bond N5-H···O10 2.04 Å	0.1
3	C1-C2-C3-C4 180°; N5-C6-O7-C8 0°; C6-O7-C8-C9 180°; hydrogen bond N5-H···O10 2.04 Å	7.4

**CCc1c[nH]c(S(C)(=O)=O)n1**

conformer	shape	relative energy (kJ/mol)
1	C1-C2-C3-C4 117°; N5-C6-S7-C8 123°	0.0
2	C1-C2-C3-C4 -119°; N5-C6-S7-C8 123°	0.1

**CCc1c[nH]c(SC)n1**

conformer	shape	relative energy (kJ/mol)
1	C1-C2-C3-C4 116°; N5-C6-S7-C8 180°	0.0
2	C1-C2-C3-C4 -2°; N5-C6-S7-C8 179°	0.6

**CCc1nc(C(=O)OC)c[nH]1**

conformer	shape	relative energy (kJ/mol)
1	C1-C2-C3-N4 -52°; N4-C5-C6-O7 -180°; C5-C6-O8-C9 -180°	0.0
2	C1-C2-C3-N4 87°; N4-C5-C6-O7 180°; C5-C6-O8-C9 -180°	0.1
3	C1-C2-C3-N4 88°; N4-C5-C6-O7 0°; C5-C6-O8-C9 -179°	3.0
4	C1-C2-C3-N4 3°; N4-C5-C6-O7 -169°; C5-C6-O8-C9 9°	28.2